One bond to hydrogen stretched or pressed: calculated positions (Å) and forces (meV/Å, ±9); atoms in the order of the SMILES, hydrogens last

molecule                        bond     relaxed length (Å)  length (Å)  force on H, away from its neighbour (meV/Å)  energy above the relaxed shape (meV)
COc1ccc([C@](N)(C#N)CN(C)C)cc1  C15–H32  1.081               1.405       -4839                                        1055
C=C(/C=C\[C@H]1CO1)CC           C8–H18   1.089               1.198       -2587                                        155
C[S@](=O)c1cccc(/C=C\CCl)c1     C9–H20   1.083               1.408       -4642                                        1021
Cc1ccc([C@H]2CC[C@@H]2CO)cc1    C3–H17   1.083               0.953       6585                                         375

COc1ccc([C@](N)(C#N)CN(C)C)cc1

C1: at (5.322, 0.774, 0.891); force (1, -19, 21)
O2: at (4.435, 1.449, 0.020); force (5, -15, 15)
C3: at (3.201, 0.908, -0.142); force (-80, 64, -88)
C4: at (2.346, 1.592, -1.007); force (30, 13, 7)
C5: at (1.068, 1.116, -1.242); force (93, 22, 26)
C6: at (0.614, -0.050, -0.622); force (-170, -380, 183)
C7: at (-0.812, -0.548, -0.797); force (-32, -45, 14)
N8: at (-0.875, -2.000, -0.718); force (-78, 14, -38)
C9: at (-1.353, -0.057, -2.089); force (3, 1, -25)
N10: at (-1.783, 0.299, -3.103); force (2, -2, 13)
C11: at (-1.676, -0.002, 0.360); force (9, 5, 20)
N12: at (-3.036, -0.517, 0.329); force (-4, 1, -4)
C13: at (-3.975, 0.443, -0.234); force (7, 11, 1)
C14: at (-3.480, -0.938, 1.649); force (-7, -20, -8)
C15: at (1.472, -0.723, 0.239); force (-1206, -3438, 1873)
C16: at (2.761, -0.255, 0.483); force (-33, -312, 201)
H17: at (4.922, 0.732, 1.906); force (2, 0, -9)
H18: at (6.241, 1.349, 0.888); force (6, 14, -4)
H19: at (5.526, -0.239, 0.539); force (-3, 0, -3)
H20: at (2.705, 2.489, -1.490); force (-2, 2, -1)
H21: at (0.423, 1.653, -1.926); force (-9, -23, 8)
H22: at (-0.419, -2.420, -1.517); force (12, -8, -6)
H23: at (-1.854, -2.265, -0.725); force (-19, 8, -9)
H24: at (-1.645, 1.094, 0.349); force (-4, -3, -2)
H25: at (-1.177, -0.341, 1.268); force (7, -4, -8)
H26: at (-4.956, -0.021, -0.319); force (-8, -3, -1)
H27: at (-3.656, 0.747, -1.227); force (1, -4, -2)
H28: at (-4.068, 1.339, 0.396); force (-2, -3, -1)
H29: at (-3.519, -0.105, 2.364); force (1, 10, 10)
H30: at (-2.809, -1.701, 2.037); force (2, 5, 0)
H31: at (-4.479, -1.366, 1.572); force (6, 4, -2)
H32: at (1.030, -1.903, 0.860); force (1473, 4070, -2164)
H33: at (3.403, -0.808, 1.153); force (0, 32, -18)

C=C(/C=C\[C@H]1CO1)CC

C1: at (-0.621, -0.532, -1.658); force (5, 27, 10)
C2: at (-0.921, -0.605, -0.355); force (3, -76, -114)
C3: at (-0.852, 0.563, 0.537); force (15, 1, 19)
C4: at (0.115, 1.491, 0.573); force (-18, -19, -8)
C5: at (1.342, 1.495, -0.240); force (8, 48, -4)
C6: at (1.844, 2.739, -0.836); force (-17, -12, 13)
O7: at (2.447, 2.208, 0.339); force (-6, -6, -1)
C8: at (-1.378, -1.889, 0.283); force (-273, -1625, -1609)
C9: at (-0.391, -2.399, 1.330); force (-9, -44, -72)
H10: at (-0.688, -1.405, -2.292); force (0, -5, 3)
H11: at (-0.337, 0.403, -2.121); force (-3, 5, 2)
H12: at (-1.662, 0.654, 1.253); force (-5, 6, 4)
H13: at (0.038, 2.312, 1.276); force (-6, -5, -7)
H14: at (1.618, 0.563, -0.717); force (7, -21, -4)
H15: at (1.282, 3.654, -0.689); force (13, -16, 2)
H16: at (2.452, 2.689, -1.731); force (2, 7, -1)
H17: at (-2.349, -1.719, 0.756); force (-16, -65, -63)
H18: at (-1.540, -2.718, -0.566); force (324, 1793, 1837)
H19: at (0.570, -2.629, 0.870); force (-3, 6, 10)
H20: at (-0.764, -3.301, 1.813); force (2, 1, -4)
H21: at (-0.218, -1.647, 2.101); force (-19, 0, -10)

C[S@](=O)c1cccc(/C=C\CCl)c1

C1: at (1.511, -2.492, 0.863); force (24, -18, 0)
S2: at (1.776, -2.170, -0.888); force (22, -21, -6)
O3: at (3.242, -2.117, -1.095); force (-27, 8, 4)
C4: at (1.192, -0.477, -0.866); force (8, 19, 12)
C5: at (2.098, 0.531, -1.154); force (16, -4, -8)
C6: at (1.642, 1.847, -1.205); force (-5, -10, 29)
C7: at (0.307, 2.135, -0.962); force (37, 27, 10)
C8: at (-0.603, 1.117, -0.652); force (-121, 264, -214)
C9: at (-2.014, 1.443, -0.385); force (-1650, 2604, -2379)
C10: at (-2.766, 0.939, 0.604); force (-236, 299, -266)
C11: at (-2.272, 0.031, 1.673); force (93, -27, 11)
Cl12: at (-2.768, -1.679, 1.379); force (2, 12, -5)
C13: at (-0.151, -0.202, -0.632); force (-63, -22, -11)
H14: at (2.093, -1.773, 1.437); force (-4, -4, -4)
H15: at (1.863, -3.505, 1.045); force (-7, 18, 3)
H16: at (0.448, -2.417, 1.087); force (-10, 5, 6)
H17: at (3.131, 0.270, -1.344); force (-15, 0, 3)
H18: at (2.332, 2.646, -1.437); force (1, 5, -6)
H19: at (-0.041, 3.159, -1.006); force (-16, -19, -10)
H20: at (-2.606, 2.387, -1.246); force (1949, -3113, 2839)
H21: at (-3.805, 1.235, 0.669); force (25, -24, 11)
H22: at (-1.189, 0.027, 1.740); force (-9, -1, 7)
H23: at (-2.697, 0.290, 2.637); force (-7, 9, -22)
H24: at (-0.855, -1.007, -0.457); force (-6, -7, -3)

Cc1ccc([C@H]2CC[C@@H]2CO)cc1

C1: at (1.888, -3.419, 2.224); force (21, -15, -20)
C2: at (1.239, -2.370, 1.368); force (-7, 82, -114)
C3: at (0.075, -1.722, 1.789); force (2498, 1416, -5665)
C4: at (-0.542, -0.766, 0.995); force (116, -19, -136)
C5: at (-0.017, -0.421, -0.254); force (-38, 5, 22)
C6: at (-0.661, 0.629, -1.103); force (14, 20, -8)
C7: at (-2.175, 0.574, -1.425); force (-7, -35, -4)
C8: at (-2.200, 2.116, -1.360); force (-2, 24, -18)
C9: at (-0.905, 2.051, -0.524); force (-3, -1, -14)
C10: at (0.169, 3.083, -0.740); force (0, 17, -29)
O11: at (1.334, 2.816, 0.025); force (-4, -1, 3)
C12: at (1.144, -1.068, -0.673); force (11, -18, 20)
C13: at (1.763, -2.026, 0.126); force (11, 14, -20)
H14: at (1.809, -3.168, 3.280); force (2, -3, 17)
H15: at (2.944, -3.527, 1.977); force (-32, 2, 13)
H16: at (1.413, -4.390, 2.078); force (3, 4, 6)
H17: at (-0.297, -1.936, 2.640); force (-2574, -1482, 5877)
H18: at (-1.439, -0.279, 1.353); force (-22, 12, 21)
H19: at (-0.104, 0.733, -2.039); force (-3, -2, -1)
H20: at (-2.470, 0.087, -2.352); force (-3, 6, 7)
H21: at (-2.730, 0.135, -0.597); force (4, 5, -5)
H22: at (-2.010, 2.557, -2.340); force (1, -10, 18)
H23: at (-3.069, 2.595, -0.915); force (1, 6, -2)
H24: at (-1.140, 1.979, 0.539); force (-5, -4, 21)
H25: at (-0.175, 4.071, -0.431); force (10, -7, 3)
H26: at (0.412, 3.136, -1.809); force (-3, -5, 16)
H27: at (1.557, 1.888, -0.088); force (2, -3, 2)
H28: at (1.572, -0.820, -1.637); force (-6, 0, 7)
H29: at (2.667, -2.509, -0.222); force (16, -5, -13)